A distorted molecule, calculated positions (Å) and forces (eV/Å, ±0.009). Atoms in the order of the SMILES, hydrogens last

C[S@](=O)CO[P@](=O)(O)OP(=O)(O)O:

Energy above the relaxed shape: 4.610 eV

atom x y z Fx Fy Fz
C1 1.506 2.218 0.462 1.225 -4.619 2.751
S2 1.824 1.197 -0.906 3.862 -1.175 0.203
O3 0.627 0.990 -1.694 -2.738 -0.101 -1.115
C4 2.071 -0.360 0.053 5.764 -1.919 -9.492
O5 1.309 -0.580 0.957 -9.617 -2.452 9.533
P6 -0.179 -1.448 1.118 2.243 6.323 6.649
O7 -0.348 -1.711 2.560 0.018 0.246 -2.612
O8 -0.102 -2.537 0.168 4.912 -3.858 5.873
O9 -1.192 -0.151 0.620 4.077 -2.319 3.674
P10 -1.975 -0.411 -0.612 -8.618 -2.358 -2.220
O11 -1.807 -1.576 -1.435 1.847 -2.247 -0.188
O12 -1.989 0.837 -1.389 1.212 4.356 -1.734
O13 -3.587 -0.536 -0.142 1.757 3.516 1.444
H14 2.394 2.101 1.145 -0.878 0.110 -0.604
H15 0.627 1.807 0.932 -0.489 0.736 0.301
H16 1.554 3.092 0.027 -0.692 4.992 -1.420
H17 1.960 -1.253 -0.740 0.474 2.005 0.412
H18 3.095 -0.521 0.385 0.652 0.939 -0.202
H19 -0.498 -2.466 -0.571 -5.138 0.529 -9.526
H20 -1.034 1.088 -1.545 -0.361 0.249 -0.343
H21 -3.823 0.378 0.322 0.490 -2.956 -1.387

Bond to hydrogen, length, relaxed length, force on H away from its neighbour:
C1–H14 1.126 1.089 -1.070
C1–H15 1.078 1.087 0.249
C1–H16 0.977 1.086 5.062
C4–H17 1.199 1.090 -1.809
C4–H18 1.088 1.090 0.413
O8–H19 0.841 0.998 10.829
O12–H20 1.000 0.994 -0.229
O13–H21 1.052 0.961 -3.290